Bonds broken and formed, calculated (gas phase, 298.15 K, bond dissociation enthalpies in kcal/mol, machine-learned potential, ±0.5 kcal/mol)

Nc1ccc(C2NC2c2ccco2)cc1 + water, O -> OC1NC1c1ccco1 + aniline, Nc1ccccc1
Broken: C-C in Nc1ccc(C2NC2c2ccco2)cc1 109.7, O-H in water, O 118.6
Formed: C-O in OC1NC1c1ccco1 103.8, C-H in aniline, Nc1ccccc1 113.6
ΔH = 228.3 - 217.4 = 10.9 kcal/mol

O=CC1NC1Cl + hydrogen fluoride, F -> FC1NC1Cl + formaldehyde, C=O
Broken: C-C in O=CC1NC1Cl 91.1, F-H in hydrogen fluoride, F 136.3
Formed: C-F in FC1NC1Cl 120.3, C-H in formaldehyde, C=O 88.1
ΔH = 227.4 - 208.4 = 19.0 kcal/mol

O=[N+]([O-])C1NC1CO + methane, C -> methanol, CO + CC1NC1[N+](=O)[O-]
Broken: O-C in O=[N+]([O-])C1NC1CO 93.3, C-H in methane, C 104.7
Formed: O-C in methanol, CO 91.8, C-H in CC1NC1[N+](=O)[O-] 99.9
ΔH = 198.0 - 191.7 = 6.3 kcal/mol